## Calculated reaction thermochemistry (gas phase, 298.15 K, machine-learned potential, ±3 kJ/mol)

reaction: type; ΔH (kJ/mol); ΔG (kJ/mol)
NCNC(=O)CO[N+](=O)[O-] + C ⇌ CCO[N+](=O)[O-] + NCNC=O: exchange of groups with methane; 24.1; 14.5
NCNC(=O)CO[N+](=O)[O-] + ClCl ⇌ NC(Cl)NC(=O)CO[N+](=O)[O-] + Cl: chlorination of a saturated carbon; -126.2; -124.0
NCNC(=O)CO[N+](=O)[O-] + ClCl ⇌ NCNC(=O)C(Cl)O[N+](=O)[O-] + Cl: chlorination of a saturated carbon; -105.5; -100.9
NCNC(=O)CO[N+](=O)[O-] + O ⇌ NCN + O=C(O)CO[N+](=O)[O-]: hydrolysis of the C(=O)-N bond; 36.0; 32.8
O=C(O)C1CCNC1 ⇌ C1CCNC1 + O=C=O: loss of carbon dioxide; -18.6; -66.9
O=C(O)C1CCNC1 + CO ⇌ COC(=O)C1CCNC1 + O: esterification with methanol; -17.8; -16.2
O=C(O)C1CCNC1 + C ⇌ CC1CCNC1 + O=CO: exchange of groups with methane; 44.2; 31.8
O=C(O)C1CCNC1 + ClCl ⇌ O=C(O)C1CNC(Cl)C1 + Cl: chlorination of a saturated carbon; -149.5; -150.2
COC(=O)CN=CCN + ClCl ⇌ COC(=O)CN=CC(N)Cl + Cl: chlorination of a saturated carbon; -139.7; -135.0
COC(=O)CN=CCN + [H][H] ⇌ COC(=O)CNCCN: hydrogenation of the C=N bond; -94.2; -55.5
COC(=O)CN=CCN + C ⇌ CCN=CCN + COC=O: exchange of groups with methane; 27.0; 18.3
COC(=O)CN=CCN + O ⇌ CO + NCC=NCC(=O)O: hydrolysis of the C(=O)-O bond; 20.2; 16.7
Nc1ccc(CC(=O)CCO)cc1 + CO ⇌ COC(O)(CCO)Cc1ccc(N)cc1: addition of methanol to the carbonyl group; -36.1; 20.5
Nc1ccc(CC(=O)CCO)cc1 + O[N+](=O)[O-] ⇌ Nc1ccc(CC(=O)CCO)cc1[N+](=O)[O-] + O: nitration of the aromatic ring with nitric acid; -133.5; -125.7
Nc1ccc(CC(=O)CCO)cc1 + ClCl ⇌ Nc1ccc(CC(=O)C(Cl)CO)cc1 + Cl: chlorination of a saturated carbon; -117.7; -113.7
Nc1ccc(CC(=O)CCO)cc1 + ClCl ⇌ Nc1ccc(C(Cl)C(=O)CCO)cc1 + Cl: chlorination of a saturated carbon; -113.1; -110.0